**Geometry, calculated (isolated molecules, Å, at the energy minimum)**

43
C13H26N2OS
H 3.42 -2.23 4.37
H 1.28 -1.79 1.44
H -0.66 0.61 1.35
N 2.00 -0.79 3.91
H 2.19 -2.75 3.22
C -0.86 1.06 -2.77
H -2.93 0.10 0.80
H -1.35 1.47 -0.72
H -2.76 0.36 -3.63
H -0.57 -0.92 -3.64
C 0.79 -0.89 1.79
H 3.49 -1.67 2.69
H -0.64 3.14 -2.17
N -1.37 -1.34 0.86
H -0.11 -1.96 -0.67
H -2.85 1.96 -2.86
H -2.08 -1.29 -1.78
C -0.31 -0.34 0.93
H -3.36 -1.53 0.28
C -1.09 0.58 -1.30
C 0.11 -0.08 -0.55
H -3.17 0.07 -1.59
H 2.00 1.00 4.98
C 1.10 -0.32 2.97
H 3.14 -0.22 5.56
C 2.70 0.23 4.67
O 0.47 -1.32 -1.11
H -1.56 -1.69 1.79
C -2.22 1.29 -3.45
H -2.05 1.76 -4.42
H -0.03 0.43 -4.65
C -2.57 -0.79 0.25
C 2.82 -1.91 3.52
H 2.22 0.33 0.37
H 0.61 0.60 3.26
H 0.90 2.35 -2.51
H 3.50 0.71 4.09
C -2.28 -0.39 -1.18
S 1.56 1.02 -0.57
C -0.14 2.41 -2.81
C -0.08 0.05 -3.62
H 0.93 -0.09 -3.25
H -0.16 2.80 -3.83

Structure: CN(C)/C=C/[C@@H]1NCC[C@H](C(C)(C)C)[C@@]1(O)S

25
C6H15NO3
C 2.86 -0.43 -0.41
H 1.22 -1.50 -0.37
C -2.23 0.03 0.58
H 0.42 0.26 -0.95
H -2.76 -1.99 1.00
C -2.15 -1.45 0.27
H -1.16 2.51 -1.24
H 1.20 1.79 -1.37
N -0.76 -1.91 0.24
O -1.86 0.77 -0.57
O 0.01 1.82 0.32
H -0.38 -1.93 1.18
H 3.84 -0.58 0.05
H 2.82 1.58 0.38
O 2.16 -1.66 -0.25
C -1.24 1.99 -0.28
H 1.83 0.42 1.26
C 0.92 1.14 -0.54
C 2.14 0.73 0.26
H -1.55 0.27 1.41
H -1.83 2.58 0.43
H -2.59 -1.62 -0.71
H -0.72 -2.87 -0.10
H -3.25 0.29 0.88
H 3.02 -0.21 -1.47

Structure: NCCOCOCCCO

44
C13H22F4O3S2
H -1.36 2.89 0.26
C -0.69 0.60 -2.59
S -1.21 -0.72 2.40
H 1.80 2.16 2.02
H -3.13 0.53 -0.51
H 2.18 0.63 1.24
H -2.83 1.37 1.01
H 4.43 -1.66 -0.68
F -0.95 -0.68 -2.88
F -1.47 1.34 -3.37
H -0.32 -3.09 -2.06
O -0.01 3.86 1.49
H -3.58 -0.22 1.03
H 0.27 4.37 0.73
C 1.25 2.34 -0.57
C 3.52 -1.36 -0.16
C -1.65 -1.70 -0.03
H -1.14 2.27 1.90
H 1.89 3.08 -0.09
H 1.06 -1.47 1.15
O -0.99 0.94 -1.33
H -2.51 -2.20 0.43
C -0.62 2.67 1.03
C 0.40 1.65 0.50
H -1.91 -1.54 -1.07
H -1.47 0.49 2.90
F 0.57 0.82 -2.95
H 0.32 -4.36 -1.01
H 3.22 -0.36 -0.46
H -0.44 -3.16 0.99
H 1.89 1.62 -1.07
C -0.32 0.41 -0.14
H 0.64 2.84 -1.32
H -1.42 -4.10 -1.12
C -2.84 0.40 0.53
F 3.79 -1.34 1.20
S 2.26 -2.55 -0.59
H 0.89 0.72 2.44
O 0.65 -0.49 -0.61
C 1.37 1.25 1.63
C -0.45 -3.60 -1.10
C -0.42 -2.60 0.05
C -1.49 -0.33 0.63
C 0.83 -1.71 0.11

Structure: C[C@@H]1C[C@@](C)(S)[C@@](OC(F)(F)F)(C(C)(C)CO)O[C@@H]1SCF